Bond strengths, calculated (gas phase, 298.15 K, some bonds left out, from a machine-learned potential, ±0.5 kcal/mol)

CCc1ccc(S(C)(=O)=O)[nH]1:

bond,radicals formed,bond dissociation enthalpy (kcal/mol)
C-S,CCc1ccc([S](=O)=O)[nH]1 + methyl radical ([CH3]),71.9
C-C,methyl radical ([CH3]) + [CH2]c1ccc(S(C)(=O)=O)[nH]1,75.9
C-H,C[CH]c1ccc(S(C)(=O)=O)[nH]1 + hydrogen atom ([H]),85.6
C-S,CCc1cc[c][nH]1 + C[S](=O)=O,91.7
N-H,CCC1=CC=C(S(C)(=O)=O)[N]1 + hydrogen atom ([H]),95.0
C-H,[CH2]Cc1ccc(S(C)(=O)=O)[nH]1 + hydrogen atom ([H]),101.4
C-H,[CH2]S(=O)(=O)c1ccc(CC)[nH]1 + hydrogen atom ([H]),103.2
C-C,ethyl radical ([CH2]C) + CS(=O)(=O)c1cc[c][nH]1,110.7
C-H,CCc1[c]cc(S(C)(=O)=O)[nH]1 + hydrogen atom ([H]),119.5
C-H,CCc1c[c]c(S(C)(=O)=O)[nH]1 + hydrogen atom ([H]),120.4

CCc1ccc(SC)[nH]1:

bond,radicals formed,bond dissociation enthalpy (kcal/mol)
C-S,CCc1ccc([S])[nH]1 + methyl radical ([CH3]),54.4
C-C,methyl radical ([CH3]) + [CH2]c1ccc(SC)[nH]1,72.5
N-H,CCC1=CC=C(SC)[N]1 + hydrogen atom ([H]),82.8
C-S,CCc1cc[c][nH]1 + C[S],92.2
C-H,[CH2]Sc1ccc(CC)[nH]1 + hydrogen atom ([H]),92.6
C-H,[CH2]Cc1ccc(SC)[nH]1 + hydrogen atom ([H]),99.0
C-C,ethyl radical ([CH2]C) + CSc1cc[c][nH]1,107.2
C-H,CCc1[c]cc(SC)[nH]1 + hydrogen atom ([H]),116.8
C-H,CCc1c[c]c(SC)[nH]1 + hydrogen atom ([H]),117.4

CCc1ccc([N+](=O)[O-])[nH]1:

bond,radicals formed,bond dissociation enthalpy (kcal/mol)
C-C,methyl radical ([CH3]) + [CH2]c1ccc([N+](=O)[O-])[nH]1,74.7
C-N,CCc1cc[c][nH]1 + O=[N+][O-],82.4
C-H,C[CH]c1ccc([N+](=O)[O-])[nH]1 + hydrogen atom ([H]),84.1
N-H,CCC1=CC=C([N+](=O)[O-])[N]1 + hydrogen atom ([H]),96.4
C-H,[CH2]Cc1ccc([N+](=O)[O-])[nH]1 + hydrogen atom ([H]),101.5
C-C,ethyl radical ([CH2]C) + O=[N+]([O-])c1cc[c][nH]1,111.3
C-H,CCc1[c]cc([N+](=O)[O-])[nH]1 + hydrogen atom ([H]),119.9
C-H,CCc1c[c]c([N+](=O)[O-])[nH]1 + hydrogen atom ([H]),121.4